**Geometry, calculated (isolated molecules, Å, at the energy minimum)**

C=C[C@@H](NC(C)=O)S/C=C/C#N, C8H10N2OS

Rotational constants (GHz): 1.110, 0.501, 0.372

22
C=C[C@@H](NC(C)=O)S/C=C/C#N C8H10N2OS
H 1.367 -0.752 -2.998
C -2.391 1.392 1.900
O 1.069 -1.280 1.295
C 1.449 -0.414 0.528
N -2.196 1.471 4.476
H 0.202 -1.380 -4.287
N 0.769 -0.109 -0.621
S -1.918 0.363 -0.554
H -1.603 -1.450 -2.670
C -2.280 1.423 3.321
C -1.748 0.464 1.174
H 1.046 0.700 -1.150
C 0.370 -1.070 -3.267
H 3.037 0.927 -0.109
H -1.111 -0.276 1.644
C -0.485 -0.721 -0.935
H 2.470 1.128 1.558
H -3.015 2.146 1.440
H -0.574 -1.596 -0.291
C 2.689 0.402 0.778
H 3.470 -0.259 1.144
C -0.618 -1.109 -2.377

C=C[C@@H](NC(C)=O)S/C=C\C#N, C8H10N2OS

Rotational constants (GHz): 1.017, 0.523, 0.385

22
C=C[C@@H](NC(C)=O)S/C=C\C#N C8H10N2OS
C 0.561 3.396 -0.766
C 1.174 -1.832 2.529
N -0.415 0.039 -1.015
H -1.441 -1.772 -2.473
H 0.090 -0.306 -1.812
C 0.226 1.007 -0.164
O -2.229 -0.223 0.312
C 0.633 -0.864 1.771
H -0.145 3.705 -0.007
H 1.031 4.169 -1.356
H 0.541 -2.481 3.116
N 3.726 -2.221 2.658
H -0.537 1.390 0.510
C 0.844 2.112 -0.963
H -3.030 -1.038 -2.197
S 1.569 0.272 0.849
C 2.581 -2.045 2.605
H 1.561 1.817 -1.722
C -2.167 -1.491 -1.713
H -0.443 -0.743 1.731
H -2.507 -2.378 -1.186
C -1.623 -0.514 -0.705

C=C[C@@H](NC(C)=O)S/C=C/C(F)(F)F, C8H10F3NOS

Rotational constants (GHz): 0.915, 0.282, 0.264

24
C=C[C@@H](NC(C)=O)S/C=C/C(F)(F)F C8H10F3NOS
C 1.773 1.995 -0.031
H -1.162 -1.586 -2.912
C -1.250 -3.267 -1.528
C 3.172 1.439 -0.012
H 0.059 0.297 2.766
H 3.389 1.018 -0.993
H 1.061 0.215 0.683
S -1.256 0.826 -1.260
H 3.868 2.252 0.170
C -1.215 -0.878 -0.910
F -0.201 -3.919 -2.052
H -1.682 0.206 3.376
C -0.992 0.481 2.593
H -1.251 -1.158 0.137
C -1.434 1.053 1.474
C -0.576 1.478 0.324
F -2.348 -3.850 -2.029
H -0.642 2.555 0.172
H 3.305 0.663 0.740
O 1.505 3.091 -0.480
F -1.242 -3.502 -0.212
N 0.810 1.171 0.500
C -1.200 -1.817 -1.857
H -2.492 1.237 1.338

C=C[C@@H](NC(C)=O)S/C=C/Cl, C7H10ClNOS

Rotational constants (GHz): 1.018, 0.447, 0.395

21
C=C[C@@H](NC(C)=O)S/C=C/Cl C7H10ClNOS
H -2.857 0.032 2.372
H 0.650 -1.209 2.338
H -0.080 2.543 -2.991
H 1.460 1.784 -2.605
C -1.745 -0.966 0.899
C -0.811 -0.961 -0.271
H 0.156 0.872 0.030
H 0.551 2.613 -1.330
C 2.546 -0.923 1.462
C -0.240 0.691 -1.969
H -1.287 -1.398 -1.150
C 1.272 -1.317 1.458
N -0.372 0.348 -0.647
C 0.463 1.999 -2.223
H 3.196 -1.006 0.605
O -0.667 -0.008 -2.866
H -2.051 -1.951 1.227
S 0.602 -2.103 0.042
Cl 3.301 -0.275 2.870
C -2.183 0.120 1.533
H -1.903 1.114 1.217

C=C[C@@H](NC(C)=O)S/C=C/F, C7H10FNOS

Rotational constants (GHz): 1.153, 0.703, 0.493

21
C=C[C@@H](NC(C)=O)S/C=C/F C7H10FNOS
H -2.648 1.726 -1.248
H -0.695 -0.554 1.023
F 2.422 -2.447 -2.121
C -0.784 0.815 -0.556
H 0.855 -0.935 2.609
C -2.770 1.471 0.829
O 1.824 1.180 0.309
C 0.773 -0.808 -2.112
H 1.482 -0.048 -2.413
N -0.212 0.230 0.617
C 1.119 0.386 0.902
C 1.646 -0.496 2.004
C -2.156 1.378 -0.348
H 0.514 -2.871 -1.594
H 2.308 0.090 2.634
H -3.759 1.898 0.901
H -0.094 1.592 -0.883
H 2.231 -1.294 1.550
C 1.157 -2.063 -1.911
H -2.295 1.147 1.744
S -0.920 -0.398 -1.936

C=C[C@@H](NC(C)=O)S/C=C/S, C7H11NOS2

Rotational constants (GHz): 1.200, 0.534, 0.411

22
C=C[C@@H](NC(C)=O)S/C=C/S C7H11NOS2
C -2.912 -0.662 1.790
H -0.714 -1.197 -0.043
C 1.040 -0.609 0.821
S 2.662 1.227 -2.709
H 2.466 -2.177 0.954
H 2.246 -1.509 -0.662
C -2.401 0.496 1.380
S -1.209 1.627 -0.750
H -2.341 -1.579 1.757
C 0.487 1.760 -1.174
H -3.915 -0.710 2.188
H -2.991 1.403 1.438
O 1.646 0.256 1.424
C 0.968 1.145 -2.259
C 1.725 -1.820 0.244
H 0.320 0.550 -2.889
C -1.024 0.676 0.823
H 1.126 2.344 -0.523
H 2.516 0.670 -3.913
N -0.315 -0.549 0.615
H -0.412 1.282 1.490
H 1.032 -2.622 -0.001